**Computed isomers of C15H22N4O (isolated molecules, 298.15 K, ±1.3 kJ/mol)**

isomer                                ΔH relative to the lowest isomer listed (kJ/mol)
CN(C)c1ccc(N(N)C(C)(C)C)cc1C#C/C=N\O  0
CN(C)c1ccc(N(N)C(C)(C)C)cc1C#C/C=N/O  2